Calculated reaction energies (isolated molecules, 298.15 K, ±2 to 5 kJ/mol):

reaction: type | ΔH (kJ/mol) | Gibbs energy of reaction (kJ/mol)
- CS(=O)(=O)c1ccc(C(=O)O)cc1 + chlorine (ClCl) → CS(=O)(=O)c1ccc(C(=O)O)cc1Cl + hydrogen chloride (Cl): chlorination of the aromatic ring | -104.7 | -100.7
- CS(=O)(=O)c1ccc(C(=O)O)cc1 + nitric acid (O[N+](=O)[O-]) → CS(=O)(=O)c1ccc(C(=O)O)c([N+](=O)[O-])c1 + water (O): nitration of the aromatic ring with nitric acid | -86.4 | -79.6
- CS(=O)(=O)c1ccc(C(=O)O)cc1 + methylamine (CN) → CNC(=O)c1ccc(S(C)(=O)=O)cc1 + water (O): condensation of the acid with methylamine | -26.3 | -23.3
- CS(=O)(=O)c1ccc(C(=O)O)cc1 + methane (C) → Cc1ccc(S(C)(=O)=O)cc1 + formic acid (O=CO): exchange of groups with methane | 33.9 | 22.5
- CS(=O)(=O)c1ccc(C(=O)O)cc1 → methylsulfonylbenzene (CS(=O)(=O)c1ccccc1) + carbon dioxide (O=C=O): loss of carbon dioxide | -22.4 | -67.0
- CS(=O)(=O)c1ccc(C(=O)O)cc1 + methanol (CO) → COC(=O)c1ccc(S(C)(=O)=O)cc1 + water (O): esterification with methanol | -22.0 | -16.8
- CS(=O)(=O)c1ccc(C(=O)O)cc1 + chlorine (ClCl) → O=C(O)c1ccc(S(=O)(=O)CCl)cc1 + hydrogen chloride (Cl): chlorination of a saturated carbon | -95.8 | -92.4
- CS(=O)(=O)c1ccc(C(=O)O)cc1 + chlorine (ClCl) → CS(=O)(=O)c1ccc(C(=O)O)c(Cl)c1 + hydrogen chloride (Cl): chlorination of the aromatic ring | -96.2 | -93.4
- C=C(O)CC(C)(C)C + water (O) → CC(C)(C)CC(O)CO: addition of water to the C=C bond | -15.5 | 30.6
- C=C(O)CC(C)(C)C + bromine (BrBr) → CC(C)(C)CC(O)(Br)CBr: addition of bromine to the C=C bond | -99.1 | -48.8
- C=C(O)CC(C)(C)C + methane (C) → C=C(O)CC + isobutane (CC(C)C): exchange of groups with methane | 17.3 | 8.9
- C=C(O)CC(C)(C)C + water (O) → CC(C)(C)CC(C)(O)O: addition of water to the C=C bond | -58.9 | -9.1
- C=C(O)CC(C)(C)C + chlorine (ClCl) → C=C(O)CC(C)(C)CCl + hydrogen chloride (Cl): chlorination of a saturated carbon | -125.3 | -121.0
- C=C(O)CC(C)(C)C + hydrogen bromide (Br) → CC(C)(C)CC(O)CBr: addition of hydrogen bromide to the C=C bond | -49.5 | -5.0
- C=C(O)CC(C)(C)C + hydrogen bromide (Br) → CC(C)(C)CC(C)(O)Br: addition of hydrogen bromide to the C=C bond | -59.0 | -12.1
- C=C(O)CC(C)(C)C + chlorine (ClCl) → C=C(O)C(Cl)C(C)(C)C + hydrogen chloride (Cl): chlorination of a saturated carbon | -122.5 | -118.7
- FC(F)(F)OCSCCc1ccccc1 + nitric acid (O[N+](=O)[O-]) → O=[N+]([O-])c1ccccc1CCSCOC(F)(F)F + water (O): nitration of the aromatic ring with nitric acid | -114.1 | -105.6
- FC(F)(F)OCSCCc1ccccc1 + nitric acid (O[N+](=O)[O-]) → O=[N+]([O-])c1ccc(CCSCOC(F)(F)F)cc1 + water (O): nitration of the aromatic ring with nitric acid | -124.5 | -118.1
- FC(F)(F)OCSCCc1ccccc1 + methane (C) → CCSCOC(F)(F)F + toluene (Cc1ccccc1): exchange of groups with methane | 17.3 | 0.6
- FC(F)(F)OCSCCc1ccccc1 + methane (C) → ethylbenzene (CCc1ccccc1) + CSCOC(F)(F)F: exchange of groups with methane | 20.1 | 3.8
- FC(F)(F)OCSCCc1ccccc1 + chlorine (ClCl) → FC(F)(F)OCSCCc1cccc(Cl)c1 + hydrogen chloride (Cl): chlorination of the aromatic ring | -123.1 | -119.5
- FC(F)(F)OCSCCc1ccccc1 + chlorine (ClCl) → FC(F)(F)OC(Cl)SCCc1ccccc1 + hydrogen chloride (Cl): chlorination of a saturated carbon | -111.6 | -107.9
- FC(F)(F)OCSCCc1ccccc1 + chlorine (ClCl) → FC(F)(F)OCSCCc1ccccc1Cl + hydrogen chloride (Cl): chlorination of the aromatic ring | -126.1 | -121.6
- FC(F)(F)OCSCCc1ccccc1 + chlorine (ClCl) → FC(F)(F)OCSCC(Cl)c1ccccc1 + hydrogen chloride (Cl): chlorination of a saturated carbon | -124.0 | -120.5
- c1snc2c1SCC2 + chlorine (ClCl) → ClC1CSc2csnc21 + hydrogen chloride (Cl): chlorination of a saturated carbon | -115.0 | -112.7
- c1snc2c1SCC2 + nitric acid (O[N+](=O)[O-]) → O=[N+]([O-])c1snc2c1SCC2 + water (O): nitration of the aromatic ring with nitric acid | -103.8 | -98.7
- c1snc2c1SCC2 + chlorine (ClCl) → ClC1Cc2nscc2S1 + hydrogen chloride (Cl): chlorination of a saturated carbon | -118.1 | -115.9
- c1snc2c1SCC2 + chlorine (ClCl) → Clc1snc2c1SCC2 + hydrogen chloride (Cl): chlorination of the aromatic ring | -105.4 | -104.0
- c1snc2c1SCC2 + hydrogen peroxide (OO) → O=S1CCc2nscc21 + water (O): oxidation of the sulfur atom with hydrogen peroxide | -200.0 | -195.0
- NCNC(=O)NB(O)O + water (O) → NCN + O=C(O)NB(O)O: hydrolysis of the C(=O)-N bond | 22.6 | 20.0
- NCNC(=O)NB(O)O + chlorine (ClCl) → NC(Cl)NC(=O)NB(O)O + hydrogen chloride (Cl): chlorination of a saturated carbon | -123.4 | -121.0
- NCNC(=O)NB(O)O + water (O) → NB(O)O + NCNC(=O)O: hydrolysis of the C(=O)-N bond | 23.4 | 14.3
- CCC(C)(C[Si](C)(C)C)c1ccc(P(C)C)c2cccnc12 + chlorine (ClCl) → CC(Cl)C(C)(C[Si](C)(C)C)c1ccc(P(C)C)c2cccnc12 + hydrogen chloride (Cl): chlorination of a saturated carbon | -133.7 | -129.2
- CCC(C)(C[Si](C)(C)C)c1ccc(P(C)C)c2cccnc12 + methane (C) → CC(C[Si](C)(C)C)c1ccc(P(C)C)c2cccnc12 + propane (CCC): exchange of groups with methane | 6.3 | -6.1
- CCC(C)(C[Si](C)(C)C)c1ccc(P(C)C)c2cccnc12 + chlorine (ClCl) → CCC(C)(C[Si](C)(C)C)c1ccc(P(C)C)c2ccc(Cl)nc12 + hydrogen chloride (Cl): chlorination of the aromatic ring | -127.7 | -125.6
- CCC(C)(C[Si](C)(C)C)c1ccc(P(C)C)c2cccnc12 + chlorine (ClCl) → CP(C)c1ccc(C(C)(CCCl)C[Si](C)(C)C)c2ncccc12 + hydrogen chloride (Cl): chlorination of a saturated carbon | -109.6 | -104.7
- CCC(C)(C[Si](C)(C)C)c1ccc(P(C)C)c2cccnc12 + nitric acid (O[N+](=O)[O-]) → CCC(C)(C[Si](C)(C)C)c1cc([N+](=O)[O-])c(P(C)C)c2cccnc12 + water (O): nitration of the aromatic ring with nitric acid | -97.0 | -89.0
- CCC(C)(C[Si](C)(C)C)c1ccc(P(C)C)c2cccnc12 + chlorine (ClCl) → CCC(C)(C[Si](C)(C)C)c1c(Cl)cc(P(C)C)c2cccnc12 + hydrogen chloride (Cl): chlorination of the aromatic ring | -80.2 | -75.9
- CCC(C)(C[Si](C)(C)C)c1ccc(P(C)C)c2cccnc12 + methane (C) → ethane (CC) + CP(C)c1ccc(C(C)(C)C[Si](C)(C)C)c2ncccc12: exchange of groups with methane | 9.2 | 6.0
- CCC(C)(C[Si](C)(C)C)c1ccc(P(C)C)c2cccnc12 + nitric acid (O[N+](=O)[O-]) → CCC(C)(C[Si](C)(C)C)c1ccc(P(C)C)c2cc([N+](=O)[O-])cnc12 + water (O): nitration of the aromatic ring with nitric acid | -116.2 | -109.5
- C=C(c1ccco1)C1CC1 + chlorine (ClCl) → C=C(c1ccc(Cl)o1)C1CC1 + hydrogen chloride (Cl): chlorination of the aromatic ring | -112.0 | -109.7
- C=C(c1ccco1)C1CC1 + bromine (BrBr) → BrCC(Br)(c1ccco1)C1CC1: addition of bromine to the C=C bond | -103.8 | -54.4
- C=C(c1ccco1)C1CC1 + hydrogen chloride (Cl) → ClCC(c1ccco1)C1CC1: addition of hydrogen chloride to the C=C bond | -41.9 | 1.1
- C=C(c1ccco1)C1CC1 + chlorine (ClCl) → C=C(c1cc(Cl)co1)C1CC1 + hydrogen chloride (Cl): chlorination of the aromatic ring | -109.6 | -107.8
- C=C(c1ccco1)C1CC1 + chlorine (ClCl) → C=C(c1ccco1)C1(Cl)CC1 + hydrogen chloride (Cl): chlorination of a saturated carbon | -119.3 | -115.7
- C=C(c1ccco1)C1CC1 + hydrogen ([H][H]) → CC(c1ccco1)C1CC1: hydrogenation of the C=C bond | -109.3 | -73.4
- C=C(c1ccco1)C1CC1 + nitric acid (O[N+](=O)[O-]) → C=C(c1ccc([N+](=O)[O-])o1)C1CC1 + water (O): nitration of the aromatic ring with nitric acid | -109.6 | -103.4
- C=C(c1ccco1)C1CC1 + methane (C) → 2-vinylfuran (C=Cc1ccco1) + methylcyclopropane (CC1CC1): exchange of groups with methane | 24.7 | 16.2
- CC(=O)C(O)Br + chlorine (ClCl) → O=C(CCl)C(O)Br + hydrogen chloride (Cl): chlorination of a saturated carbon | -98.9 | -94.2
- CC(=O)C(O)Br + methylamine (CN) → CN=C(C)C(O)Br + water (O): imine formation with methylamine | -15.2 | -9.9
- CC(=O)C(O)Br + methane (C) → acetone (CC(C)=O) + OCBr: exchange of groups with methane | 27.7 | 17.9
- CC(=O)C(O)Br + hydrogen chloride (Cl) → CC(=O)C(O)Cl + hydrogen bromide (Br): exchange of bromine for chlorine | 9.0 | 9.0
- CC(=O)C(O)Br + methane (C) → ethane (CC) + O=CC(O)Br: exchange of groups with methane | 46.0 | 44.9
- CC(=O)C(O)Br + hydrogen cyanide (C#N) → CC(O)(C#N)C(O)Br: addition of hydrogen cyanide to the carbonyl group | -32.4 | 17.0
- CC(=O)C(O)Br + water (O) → CC(O)(O)C(O)Br: hydration of the carbonyl group | -29.8 | 22.9
- CC(=O)C(O)Br + ammonia (N) → CC(=O)C(N)O + hydrogen bromide (Br): exchange of bromine for amino | 1.2 | 3.9
- CC(=O)c1cnc(C(C)C)cn1 + methylamine (CN) → CN=C(C)c1cnc(C(C)C)cn1 + water (O): imine formation with methylamine | -6.9 | -2.5
- CC(=O)c1cnc(C(C)C)cn1 + chlorine (ClCl) → CC(=O)c1ncc(C(C)C)nc1Cl + hydrogen chloride (Cl): chlorination of the aromatic ring | -106.2 | -103.3
- CC(=O)c1cnc(C(C)C)cn1 + methanol (CO) → COC(C)(O)c1cnc(C(C)C)cn1: addition of methanol to the carbonyl group | -37.4 | 19.7
- CC(=O)c1cnc(C(C)C)cn1 + hydrogen ([H][H]) → CC(C)c1cnc(C(C)O)cn1: hydrogenation of the C=O bond | -59.8 | -21.3
- CC(=O)c1cnc(C(C)C)cn1 + nitric acid (O[N+](=O)[O-]) → CC(=O)c1cnc(C(C)C)c([N+](=O)[O-])n1 + water (O): nitration of the aromatic ring with nitric acid | -103.6 | -97.9
- CC(=O)c1cnc(C(C)C)cn1 + chlorine (ClCl) → CC(=O)c1cnc(C(C)C)c(Cl)n1 + hydrogen chloride (Cl): chlorination of the aromatic ring | -123.4 | -120.5
- CC(=O)c1cnc(C(C)C)cn1 + nitric acid (O[N+](=O)[O-]) → CC(=O)c1ncc(C(C)C)nc1[N+](=O)[O-] + water (O): nitration of the aromatic ring with nitric acid | -91.9 | -85.5
- CC(=O)c1cnc(C(C)C)cn1 + chlorine (ClCl) → CC(=O)c1cnc(C(C)(C)Cl)cn1 + hydrogen chloride (Cl): chlorination of a saturated carbon | -125.2 | -120.7
- COC=CCCN + water (O) → COCC(O)CCN: addition of water to the C=C bond | -37.8 | 11.4
- COC=CCCN + hydrogen ([H][H]) → COCCCCN: hydrogenation of the C=C bond | -103.2 | -67.5
- COC=CCCN + bromine (BrBr) → COC(Br)C(Br)CCN: addition of bromine to the C=C bond | -120.7 | -73.1
- COC=CCCN + hydrogen chloride (Cl) → COCC(Cl)CCN: addition of hydrogen chloride to the C=C bond | -45.7 | -2.8
- COC=CCCN + hydrogen bromide (Br) → COC(Br)CCCN: addition of hydrogen bromide to the C=C bond | -74.5 | -28.7
- COC=CCCN + hydrogen bromide (Br) → COCC(Br)CCN: addition of hydrogen bromide to the C=C bond | -60.4 | -17.0
- COC=CCCN + 1,3-butadiene (C=CC=C) → COC1CC=CCC1CCN: Diels-Alder reaction with 1,3-butadiene | -152.1 | -91.0
- COC=CCCN + methane (C) → methyl vinyl ether (C=COC) + CCCN: exchange of groups with methane | 17.8 | 9.9
- CCC1CCCC1F + methane (C) → ethane (CC) + CC1CCCC1F: exchange of groups with methane | 10.7 | 7.5
- CCC1CCCC1F + chlorine (ClCl) → CCC1CC(Cl)CC1F + hydrogen chloride (Cl): chlorination of a saturated carbon | -129.1 | -124.9
- CCC1CCCC1F + chlorine (ClCl) → CCC1CCC(Cl)C1F + hydrogen chloride (Cl): chlorination of a saturated carbon | -127.8 | -122.4